Computed tautomeric equilibria (gas phase, 298.15 K, from a machine-learned potential, ±1.7 kJ/mol):

tautomer A: tautomer B | ΔH (A to B) (kJ/mol) | ΔG (A to B) (kJ/mol)
CC(=C(O)O)[Si](C)(C)C: CC(C(=O)O)[Si](C)(C)C | -102 | -101
CSNC(=N)O: CSNC(N)=O | -64 | -65
CSN=C(N)O: CSNC(N)=O | -57 | -58
C=CC(OCC=N)C(F)F: C=CC(OC=CN)C(F)F | -6 | -5
Nc1cnc(-c2ccccc2)[nH]1: Nc1c[nH]c(-c2ccccc2)n1 | -10 | -8